Geometry, computed (isolated molecules, Å, at the energy minimum):

**O=C(Nc1ccccc1)c1cc(Cc2ncsn2)no1, C13H10N4O2S**

Rotational constants (GHz): 1.012, 0.104, 0.100

30
O=C(Nc1ccccc1)c1cc(Cc2ncsn2)no1 C13H10N4O2S
O 1.0022 1.3007 0.6170
H 0.8589 1.7492 -3.6807
C -0.2025 -1.4703 -3.4914
C 0.2347 -0.2145 -3.0710
C 0.3664 -0.3639 1.9389
N 1.2201 1.7337 1.9217
C -0.3664 0.7448 4.8597
O -0.2604 -1.7708 -0.6087
H 0.5964 1.2932 -6.0844
C 0.5208 0.7759 -4.0134
N -0.9136 1.7533 5.5004
C 0.3734 0.5167 -5.3669
H 1.3684 1.8748 4.4026
C -0.3449 -1.7139 -4.8539
N -1.0241 -0.4570 4.8176
C 0.8431 0.7439 2.6936
C -0.0613 -0.7335 -5.7957
H -2.8617 -1.1273 5.6018
H -0.6830 -2.6888 -5.1756
C 0.9580 0.8948 4.1772
N 0.4161 0.1266 -1.7188
H -0.1764 -0.9387 -6.8498
C -2.1461 -0.3299 5.4761
H 0.7697 1.0527 -1.5404
C 0.1737 -0.6349 -0.6189
C 0.4950 0.0524 0.6581
H 1.6341 0.1303 4.5620
H -0.4231 -2.2327 -2.7645
H -0.0185 -1.3018 2.2924
S -2.3491 1.2350 6.1151

**C/N=C(/CCF)S(C)(=O)=O, C5H10FNO2S**

Rotational constants (GHz): 1.456, 1.026, 0.801

20
C/N=C(/CCF)S(C)(=O)=O C5H10FNO2S
H -2.9429 -0.7689 0.1084
H -2.1406 0.7360 0.6488
C -0.1200 2.5425 -0.3613
F 0.9804 -1.0021 2.1187
H 0.3436 3.2862 -1.0066
H -1.5460 -0.8522 1.2295
H -1.0721 2.2475 -0.7947
S -0.9436 -0.4406 -1.0087
O -0.7145 -1.8343 -1.2660
C -1.9996 -0.3125 0.4018
C 0.6306 0.2529 -0.3896
C 1.3808 -1.7221 0.9956
O -1.4611 0.3986 -2.0497
H 2.6101 -0.2007 0.1001
H 1.8806 -1.3613 -1.0316
C 1.7104 -0.7654 -0.1335
H 2.2603 -2.3004 1.2708
N 0.8453 1.4766 -0.1698
H 0.5692 -2.3934 0.7282
H -0.2710 3.0136 0.6094

**C/N=C(\CCF)S(C)(=O)=O, C5H10FNO2S**

Rotational constants (GHz): 1.713, 0.859, 0.703

20
C/N=C(\CCF)S(C)(=O)=O C5H10FNO2S
O 0.2923 1.8125 -2.0855
H -1.7515 -0.3676 1.8832
C -1.8906 -1.0259 1.0278
H 1.6141 1.1862 2.6753
H 0.7360 -0.5193 -3.6177
H 0.5988 2.0546 0.6194
H 0.4151 -1.6922 -2.3014
S 0.7019 0.5304 -1.5878
H -1.6250 -2.0378 1.3273
N -1.0927 -0.6878 -0.1371
H 2.1461 0.2005 1.2867
C 1.2954 0.4984 1.8943
H -2.9361 -1.0325 0.7280
C 0.1714 -0.7171 -2.7089
C 0.2087 1.1279 1.0441
H -0.6467 1.3838 1.6667
C -0.2225 0.2251 -0.0828
H -0.8946 -0.6169 -2.8790
F 0.7927 -0.6387 2.5162
O 2.0871 0.3166 -1.2688